Bond dissociation enthalpies, calculated (gas phase, 298.15 K, machine-learned potential, ±2 kJ/mol)

COCC(O)CC(N)=O

{"bond": "C-C", "radicals_formed": "[CH2]OC + NC(=O)C[CH]O", "bond_dissociation_enthalpy_kj_per_mol": 348.4}
{"bond": "C-O", "radicals_formed": "[CH3] + NC(=O)CC(O)C[O]", "bond_dissociation_enthalpy_kj_per_mol": 349.0}
{"bond": "C-C", "radicals_formed": "COC[CH]O + [CH2]C(N)=O", "bond_dissociation_enthalpy_kj_per_mol": 357.7}
{"bond": "C-O", "radicals_formed": "C[O] + [CH2]C(O)CC(N)=O", "bond_dissociation_enthalpy_kj_per_mol": 364.2}
{"bond": "C-C", "radicals_formed": "[CH2]C(O)COC + N[C]=O", "bond_dissociation_enthalpy_kj_per_mol": 376.2}
{"bond": "C-H", "radicals_formed": "COC[C](O)CC(N)=O + [H]", "bond_dissociation_enthalpy_kj_per_mol": 393.0}
{"bond": "C-H", "radicals_formed": "CO[CH]C(O)CC(N)=O + [H]", "bond_dissociation_enthalpy_kj_per_mol": 404.0}
{"bond": "C-H", "radicals_formed": "[CH2]OCC(O)CC(N)=O + [H]", "bond_dissociation_enthalpy_kj_per_mol": 404.3}
{"bond": "C-H", "radicals_formed": "COCC(O)[CH]C(N)=O + [H]", "bond_dissociation_enthalpy_kj_per_mol": 406.0}
{"bond": "C-O", "radicals_formed": "COC[CH]CC(N)=O + [OH]", "bond_dissociation_enthalpy_kj_per_mol": 407.9}
{"bond": "C-N", "radicals_formed": "COCC(O)C[C]=O + [NH2]", "bond_dissociation_enthalpy_kj_per_mol": 421.1}
{"bond": "O-H", "radicals_formed": "COCC([O])CC(N)=O + [H]", "bond_dissociation_enthalpy_kj_per_mol": 457.3}
{"bond": "N-H", "radicals_formed": "COCC(O)CC([NH])=O + [H]", "bond_dissociation_enthalpy_kj_per_mol": 477.8}

COCC(O)CC1CC1

{"bond": "C-O", "radicals_formed": "[CH3] + [O]CC(O)CC1CC1", "bond_dissociation_enthalpy_kj_per_mol": 351.6}
{"bond": "C-C", "radicals_formed": "COC[CH]O + [CH2]C1CC1", "bond_dissociation_enthalpy_kj_per_mol": 352.1}
{"bond": "C-C", "radicals_formed": "[CH2]OC + O[CH]CC1CC1", "bond_dissociation_enthalpy_kj_per_mol": 354.0}
{"bond": "C-O", "radicals_formed": "C[O] + [CH2]C(O)CC1CC1", "bond_dissociation_enthalpy_kj_per_mol": 367.4}
{"bond": "C-H", "radicals_formed": "COC[C](O)CC1CC1 + [H]", "bond_dissociation_enthalpy_kj_per_mol": 395.6}
{"bond": "C-H", "radicals_formed": "[CH2]OCC(O)CC1CC1 + [H]", "bond_dissociation_enthalpy_kj_per_mol": 404.4}
{"bond": "C-H", "radicals_formed": "CO[CH]C(O)CC1CC1 + [H]", "bond_dissociation_enthalpy_kj_per_mol": 405.9}
{"bond": "C-O", "radicals_formed": "COC[CH]CC1CC1 + [OH]", "bond_dissociation_enthalpy_kj_per_mol": 409.1}
{"bond": "C-H", "radicals_formed": "COCC(O)[CH]C1CC1 + [H]", "bond_dissociation_enthalpy_kj_per_mol": 410.3}
{"bond": "C-C", "radicals_formed": "[CH2]C(O)COC + [CH]1CC1", "bond_dissociation_enthalpy_kj_per_mol": 416.0}
{"bond": "C-H", "radicals_formed": "COCC(O)C[C]1CC1 + [H]", "bond_dissociation_enthalpy_kj_per_mol": 445.7}
{"bond": "O-H", "radicals_formed": "COCC([O])CC1CC1 + [H]", "bond_dissociation_enthalpy_kj_per_mol": 448.3}
{"bond": "C-H", "radicals_formed": "COCC(O)CC1[CH]C1 + [H]", "bond_dissociation_enthalpy_kj_per_mol": 454.9}

COCC(O)CS

{"bond": "C-S", "radicals_formed": "[CH2]C(O)COC + [SH]", "bond_dissociation_enthalpy_kj_per_mol": 317.1}
{"bond": "C-C", "radicals_formed": "COC[CH]O + [CH2]S", "bond_dissociation_enthalpy_kj_per_mol": 338.9}
{"bond": "C-C", "radicals_formed": "[CH2]OC + O[CH]CS", "bond_dissociation_enthalpy_kj_per_mol": 347.4}
{"bond": "C-O", "radicals_formed": "[CH3] + [O]CC(O)CS", "bond_dissociation_enthalpy_kj_per_mol": 351.1}
{"bond": "C-O", "radicals_formed": "C[O] + [CH2]C(O)CS", "bond_dissociation_enthalpy_kj_per_mol": 362.3}
{"bond": "S-H", "radicals_formed": "COCC(O)C[S] + [H]", "bond_dissociation_enthalpy_kj_per_mol": 364.4}
{"bond": "C-H", "radicals_formed": "COCC(O)[CH]S + [H]", "bond_dissociation_enthalpy_kj_per_mol": 394.1}
{"bond": "C-H", "radicals_formed": "COC[C](O)CS + [H]", "bond_dissociation_enthalpy_kj_per_mol": 396.0}
{"bond": "C-H", "radicals_formed": "CO[CH]C(O)CS + [H]", "bond_dissociation_enthalpy_kj_per_mol": 399.4}
{"bond": "C-O", "radicals_formed": "COC[CH]CS + [OH]", "bond_dissociation_enthalpy_kj_per_mol": 402.9}
{"bond": "C-H", "radicals_formed": "[CH2]OCC(O)CS + [H]", "bond_dissociation_enthalpy_kj_per_mol": 405.4}
{"bond": "O-H", "radicals_formed": "COCC([O])CS + [H]", "bond_dissociation_enthalpy_kj_per_mol": 453.3}

COCC(O)C[N+](=O)[O-]

{"bond": "C-N", "radicals_formed": "[CH2]C(O)COC + O=[N+][O-]", "bond_dissociation_enthalpy_kj_per_mol": 259.8}
{"bond": "C-C", "radicals_formed": "[CH2]OC + O=[N+]([O-])C[CH]O", "bond_dissociation_enthalpy_kj_per_mol": 347.7}
{"bond": "C-O", "radicals_formed": "[CH3] + [O]CC(O)C[N+](=O)[O-]", "bond_dissociation_enthalpy_kj_per_mol": 353.5}
{"bond": "C-O", "radicals_formed": "C[O] + [CH2]C(O)C[N+](=O)[O-]", "bond_dissociation_enthalpy_kj_per_mol": 363.8}
{"bond": "C-C", "radicals_formed": "COC[CH]O + [CH2][N+](=O)[O-]", "bond_dissociation_enthalpy_kj_per_mol": 365.6}
{"bond": "C-H", "radicals_formed": "COC[C](O)C[N+](=O)[O-] + [H]", "bond_dissociation_enthalpy_kj_per_mol": 390.4}
{"bond": "C-H", "radicals_formed": "CO[CH]C(O)C[N+](=O)[O-] + [H]", "bond_dissociation_enthalpy_kj_per_mol": 402.0}
{"bond": "C-O", "radicals_formed": "COC[CH]C[N+](=O)[O-] + [OH]", "bond_dissociation_enthalpy_kj_per_mol": 403.8}
{"bond": "C-H", "radicals_formed": "[CH2]OCC(O)C[N+](=O)[O-] + [H]", "bond_dissociation_enthalpy_kj_per_mol": 405.8}
{"bond": "C-H", "radicals_formed": "COCC(O)[CH][N+](=O)[O-] + [H]", "bond_dissociation_enthalpy_kj_per_mol": 414.2}
{"bond": "O-H", "radicals_formed": "COCC([O])C[N+](=O)[O-] + [H]", "bond_dissociation_enthalpy_kj_per_mol": 452.0}

COCCC(O)C#N

{"bond": "C-C", "radicals_formed": "[CH2]COC + N#C[CH]O", "bond_dissociation_enthalpy_kj_per_mol": 344.3}
{"bond": "C-H", "radicals_formed": "COCC[C](O)C#N + [H]", "bond_dissociation_enthalpy_kj_per_mol": 358.9}
{"bond": "C-O", "radicals_formed": "[CH3] + N#CC(O)CC[O]", "bond_dissociation_enthalpy_kj_per_mol": 359.6}
{"bond": "C-O", "radicals_formed": "COCC[CH]C#N + [OH]", "bond_dissociation_enthalpy_kj_per_mol": 366.0}
{"bond": "C-O", "radicals_formed": "C[O] + [CH2]CC(O)C#N", "bond_dissociation_enthalpy_kj_per_mol": 370.8}
{"bond": "C-C", "radicals_formed": "[CH2]OC + [CH2]C(O)C#N", "bond_dissociation_enthalpy_kj_per_mol": 383.8}
{"bond": "C-H", "radicals_formed": "CO[CH]CC(O)C#N + [H]", "bond_dissociation_enthalpy_kj_per_mol": 401.2}
{"bond": "C-H", "radicals_formed": "[CH2]OCCC(O)C#N + [H]", "bond_dissociation_enthalpy_kj_per_mol": 409.3}
{"bond": "C-H", "radicals_formed": "COC[CH]C(O)C#N + [H]", "bond_dissociation_enthalpy_kj_per_mol": 426.2}
{"bond": "O-H", "radicals_formed": "COCCC([O])C#N + [H]", "bond_dissociation_enthalpy_kj_per_mol": 456.8}
{"bond": "C-C", "radicals_formed": "COCC[CH]O + [C]#N", "bond_dissociation_enthalpy_kj_per_mol": 474.8}

COCCC(O)C=O

{"bond": "C-C", "radicals_formed": "[CH2]COC + O=C[CH]O", "bond_dissociation_enthalpy_kj_per_mol": 307.0}
{"bond": "C-C", "radicals_formed": "COCC[CH]O + [CH]=O", "bond_dissociation_enthalpy_kj_per_mol": 334.4}
{"bond": "C-H", "radicals_formed": "COCC[C](O)C=O + [H]", "bond_dissociation_enthalpy_kj_per_mol": 335.3}
{"bond": "C-O", "radicals_formed": "[CH3] + [O]CCC(O)C=O", "bond_dissociation_enthalpy_kj_per_mol": 354.2}
{"bond": "C-O", "radicals_formed": "C[O] + [CH2]CC(O)C=O", "bond_dissociation_enthalpy_kj_per_mol": 366.9}
{"bond": "C-O", "radicals_formed": "COCC[CH]C=O + [OH]", "bond_dissociation_enthalpy_kj_per_mol": 372.0}
{"bond": "C-C", "radicals_formed": "[CH2]OC + [CH2]C(O)C=O", "bond_dissociation_enthalpy_kj_per_mol": 373.6}
{"bond": "C-H", "radicals_formed": "COCCC(O)[C]=O + [H]", "bond_dissociation_enthalpy_kj_per_mol": 387.1}
{"bond": "C-H", "radicals_formed": "CO[CH]CC(O)C=O + [H]", "bond_dissociation_enthalpy_kj_per_mol": 400.2}
{"bond": "C-H", "radicals_formed": "[CH2]OCCC(O)C=O + [H]", "bond_dissociation_enthalpy_kj_per_mol": 408.3}
{"bond": "C-H", "radicals_formed": "COC[CH]C(O)C=O + [H]", "bond_dissociation_enthalpy_kj_per_mol": 424.3}
{"bond": "O-H", "radicals_formed": "COCCC([O])C=O + [H]", "bond_dissociation_enthalpy_kj_per_mol": 455.0}